## Isomers (computed, isolated molecules, 298.15 K)

### C10H21NO4S2 (±0.3 kcal/mol)

{"isomer": "CC(C)[C@]1(S(C)(=O)=O)CCC[C@H](S(N)(=O)=O)C1", "relative_enthalpy_kcal_per_mol": 0.0}
{"isomer": "CC(C)[C@]1(S(C)(=O)=O)CCC[C@@H](S(N)(=O)=O)C1", "relative_enthalpy_kcal_per_mol": 0.6}

### C11H12BrNO (±0.2 kcal/mol)

{"isomer": "C=C[C@H](N/C=C\\Br)Oc1ccccc1", "relative_enthalpy_kcal_per_mol": 0.0}
{"isomer": "C=C[C@H](N/C=C/Br)Oc1ccccc1", "relative_enthalpy_kcal_per_mol": 3.5}

### C14H19NO2 (±0.3 kcal/mol)

{"isomer": "O=C(Nc1ccco1)[C@]12CCCC[C@H]1CCC2", "relative_enthalpy_kcal_per_mol": 0.0}
{"isomer": "O=C(Nc1ccco1)[C@]12CCCC[C@@H]1CCC2", "relative_enthalpy_kcal_per_mol": 1.9}

### C4H5NO3 (±0.18 kcal/mol)

{"isomer": "N#C[C@H](O)[C@@H](O)C=O", "relative_enthalpy_kcal_per_mol": 0.4}
{"isomer": "N#C[C@H](O)[C@H](O)C=O", "relative_enthalpy_kcal_per_mol": 0.0}

### C15H25N3O5S (±0.3 kcal/mol)

{"isomer": "CC[C@]1(C#C[C@]2(OC)O[C@@H]2NO)C[C@@H]1NS(=O)(=O)[C@@H]1CCCNC1", "relative_enthalpy_kcal_per_mol": 3.3}
{"isomer": "CC[C@]1(C#C[C@]2(OC)O[C@@H]2NO)C[C@H]1NS(=O)(=O)[C@@H]1CCCNC1", "relative_enthalpy_kcal_per_mol": 0.0}
{"isomer": "CC[C@]1(C#C[C@]2(OC)O[C@H]2NO)C[C@@H]1NS(=O)(=O)[C@@H]1CCCNC1", "relative_enthalpy_kcal_per_mol": 5.1}
{"isomer": "CC[C@]1(C#C[C@]2(OC)O[C@H]2NO)C[C@H]1NS(=O)(=O)[C@@H]1CCCNC1", "relative_enthalpy_kcal_per_mol": 0.1}

### C8H14O2 (±0.2 kcal/mol)

{"isomer": "C=C(CO)CO/C=C/CC", "relative_enthalpy_kcal_per_mol": 0.0}
{"isomer": "C=C(CO)CO/C=C\\CC", "relative_enthalpy_kcal_per_mol": 0.4}

### C8H16N2O (±0.2 kcal/mol)

{"isomer": "CC(=O)N(C)[C@H]1NCC[C@@H]1C", "relative_enthalpy_kcal_per_mol": 0.0}
{"isomer": "CC(=O)N(C)[C@H]1NCC[C@H]1C", "relative_enthalpy_kcal_per_mol": 0.4}

### C7H13NOSi (±0.5 kcal/mol)

{"isomer": "C[Si](C)(C)[C@H]1O[C@@H]1CC#N", "relative_enthalpy_kcal_per_mol": 19.8}
{"isomer": "C=C[C@H](N=C=O)[Si](C)(C)C", "relative_enthalpy_kcal_per_mol": 0.0}